Calculated enthalpies of homolysis of CC#CCN(C=O)CS (gas phase, 298.15 K, ±0.5 kcal/mol)

bond: radicals formed | enthalpy of homolysis (kcal/mol)
C-S: [CH2]N(C=O)CC#CC + [SH] | 69.6
C-N: [CH2]C#CC + O=C[N]CS | 80.6
C-H: CC#C[CH]N(C=O)CS + [H] | 82.9
S-H: CC#CCN(C=O)C[S] + [H] | 88.1
C-N: CC#CC[N]C=O + [CH2]S | 89.4
C-H: [CH2]C#CCN(C=O)CS + [H] | 91.5
C-N: CC#CC[N]CS + [CH]=O | 94.4
C-H: CC#CCN([C]=O)CS + [H] | 94.8
C-H: CC#CCN([CH]S)C=O + [H] | 95.0
C-C: [C]#CC + [CH2]N(C=O)CS | 116.9
C-C: [CH3] + [C]#CCN(C=O)CS | 126.6